# Reaction enthalpies from bond strengths (calculated, isolated molecules, 298.15 K, bond dissociation enthalpies in kcal/mol, machine-learned potential, ±0.6 kcal/mol)

CC#Cc1ccc(C(=O)O)cc1 + chloromethane (CCl) → Cc1ccc(C(=O)O)cc1 + CC#CCl: ΔH 9.8 kcal/mol
  broken: C-C in CC#Cc1ccc(C(=O)O)cc1 139.7, C-Cl in chloromethane (CCl) 83.6
  formed: C-C in Cc1ccc(C(=O)O)cc1 103.8, C-Cl in CC#CCl 109.7